Computed vibrations (isolated molecules, harmonic)

CP(C)/C=C/C=C\C=C\P(C)C, C10H18P2

Vibrational wavenumbers, cm⁻¹: 21, 29, 43, 69, 114, 121, 155, 169, 184, 197, 205, 212, 228, 248, 252, 274, 284, 308, 345, 388, 419, 481, 619, 683, 688, 721, 730, 749, 786, 820, 823, 834, 839, 858, 889, 893, 922, 928, 961, 967, 968, 996, 1016, 1034, 1152, 1205, 1254, 1281, 1307, 1313, 1315, 1328, 1328, 1352, 1432, 1466, 1467, 1467, 1468, 1476, 1477, 1482, 1483, 1586, 1641, 1663, 3023, 3026, 3027, 3030, 3091, 3111, 3111, 3117, 3118, 3120, 3127, 3128, 3129, 3130, 3146, 3157, 3167, 3180
Zero-point energy: 157.8 kcal/mol
Entropy at 298.15 K (vibrations below 60 cm^-1 counted as 60): 546.1 J/(mol K)
Rotational constants (GHz): 1.543, 0.191, 0.181

O=C(c1ccnnn1)[C@]1(CS[C@H]2CCCN2)CCNCSC1, C14H21N5OS2

Vibrational wavenumbers, cm⁻¹: 27, 36, 46, 54, 59, 66, 82, 88, 115, 140, 151, 166, 191, 198, 217, 240, 278, 300, 315, 333, 351, 372, 378, 388, 392, 445, 468, 510, 539, 550, 593, 623, 642, 683, 709, 728, 733, 759, 791, 804, 807, 810, 822, 856, 868, 881, 890, 918, 920, 932, 947, 965, 975, 993, 1009, 1013, 1016, 1024, 1046, 1055, 1081, 1091, 1096, 1114, 1122, 1155, 1162, 1185, 1195, 1210, 1222, 1230, 1258, 1259, 1269, 1286, 1292, 1294, 1308, 1315, 1320, 1332, 1345, 1346, 1364, 1370, 1398, 1406, 1433, 1442, 1456, 1461, 1470, 1478, 1492, 1497, 1504, 1513, 1519, 1578, 1611, 1745, 2975, 3030, 3034, 3036, 3046, 3051, 3053, 3069, 3080, 3085, 3090, 3103, 3104, 3116, 3126, 3127, 3142, 3200, 3230, 3470, 3560
Zero-point energy: 221.9 kcal/mol
Entropy at 298.15 K (vibrations below 60 cm^-1 counted as 60): 637.0 J/(mol K)
Rotational constants (GHz): 0.362, 0.207, 0.153

O=C(c1ccnnn1)[C@]1(CS[C@@H]2CCCN2)CCNCSC1, C14H21N5OS2

Vibrational wavenumbers, cm⁻¹: 18, 32, 36, 39, 44, 53, 74, 94, 116, 132, 142, 164, 191, 224, 238, 256, 277, 293, 313, 322, 350, 360, 374, 403, 418, 432, 486, 565, 576, 577, 608, 635, 642, 671, 681, 722, 727, 740, 763, 768, 785, 810, 823, 848, 863, 871, 878, 918, 920, 926, 930, 942, 958, 971, 977, 1002, 1011, 1014, 1047, 1057, 1071, 1079, 1097, 1120, 1127, 1154, 1159, 1190, 1198, 1214, 1220, 1231, 1234, 1247, 1275, 1279, 1283, 1301, 1309, 1321, 1322, 1325, 1340, 1357, 1361, 1372, 1394, 1409, 1429, 1453, 1472, 1479, 1487, 1491, 1496, 1500, 1501, 1510, 1514, 1573, 1608, 1735, 3026, 3041, 3050, 3055, 3057, 3066, 3072, 3082, 3085, 3093, 3099, 3108, 3118, 3126, 3134, 3134, 3142, 3203, 3228, 3519, 3595
Zero-point energy: 222.1 kcal/mol
Entropy at 298.15 K (vibrations below 60 cm^-1 counted as 60): 638.6 J/(mol K)
Rotational constants (GHz): 0.255, 0.221, 0.135

O=C[C@H]1C[C@H]1/C=C/c1cccs1, C10H10OS

Vibrational wavenumbers, cm⁻¹: 21, 56, 79, 106, 135, 194, 232, 280, 293, 311, 410, 488, 510, 584, 596, 699, 705, 754, 762, 776, 829, 847, 853, 873, 893, 917, 937, 988, 1004, 1047, 1062, 1086, 1095, 1105, 1127, 1148, 1188, 1234, 1274, 1296, 1335, 1392, 1399, 1423, 1429, 1466, 1487, 1566, 1694, 1757, 2948, 3146, 3146, 3165, 3184, 3188, 3210, 3225, 3247, 3257
Zero-point energy: 107.9 kcal/mol
Entropy at 298.15 K (vibrations below 60 cm^-1 counted as 60): 447.7 J/(mol K)
Rotational constants (GHz): 2.102, 0.353, 0.316

CO[C@H]1C(=O)NC(=O)[C@@H]1S(C)(=O)=O, C6H9NO5S

Vibrational wavenumbers, cm⁻¹: 27, 56, 92, 133, 143, 151, 183, 191, 241, 250, 275, 308, 353, 372, 420, 490, 523, 565, 621, 636, 665, 701, 747, 780, 852, 898, 952, 979, 990, 1001, 1079, 1151, 1181, 1190, 1190, 1210, 1231, 1252, 1312, 1357, 1359, 1381, 1383, 1398, 1456, 1466, 1482, 1499, 1523, 1802, 1848, 3028, 3045, 3064, 3111, 3122, 3163, 3170, 3186, 3618
Zero-point energy: 102.7 kcal/mol
Entropy at 298.15 K (vibrations below 60 cm^-1 counted as 60): 473.5 J/(mol K)
Rotational constants (GHz): 1.071, 0.610, 0.486

CN(c1ccccc1)[C@H]1Cc2cscc2C[C@](B(O)O)(N(C)C)N1, C17H24BN3O2S

Vibrational wavenumbers, cm⁻¹: 20, 28, 46, 62, 66, 77, 116, 121, 141, 169, 186, 191, 198, 228, 238, 258, 274, 290, 306, 306, 317, 326, 339, 361, 380, 395, 417, 429, 460, 478, 486, 510, 530, 539, 564, 571, 582, 616, 625, 632, 659, 680, 700, 710, 723, 765, 774, 781, 789, 808, 822, 842, 870, 882, 894, 908, 914, 950, 976, 982, 997, 1009, 1014, 1046, 1050, 1051, 1068, 1073, 1088, 1105, 1108, 1123, 1130, 1137, 1147, 1150, 1172, 1189, 1198, 1200, 1203, 1224, 1233, 1247, 1258, 1287, 1301, 1316, 1327, 1338, 1363, 1368, 1387, 1417, 1430, 1438, 1456, 1462, 1469, 1479, 1482, 1486, 1493, 1499, 1506, 1508, 1515, 1524, 1525, 1534, 1536, 1581, 1627, 1650, 2989, 2995, 3000, 3034, 3052, 3072, 3080, 3088, 3090, 3094, 3116, 3129, 3133, 3144, 3174, 3183, 3192, 3207, 3217, 3234, 3240, 3559, 3709, 3845
Zero-point energy: 252.2 kcal/mol
Entropy at 298.15 K (vibrations below 60 cm^-1 counted as 60): 648.9 J/(mol K)
Rotational constants (GHz): 0.382, 0.158, 0.134